Computed geometry (isolated molecules, Å, at the energy minimum):

CC(=O)Oc1cncc(C(N)=O)c1, C8H8N2O3:

Rotational constants (GHz): 1.510, 0.492, 0.385

21
C8H8N2O3
H 3.988 0.608 -1.572
N 0.499 -0.843 2.631
C 1.680 0.092 0.760
H -3.773 1.203 -1.341
C 0.488 0.331 0.086
H 0.466 0.810 -0.879
C -0.686 -0.047 0.715
H -1.563 -0.914 2.463
H -3.761 -0.135 -2.520
C -0.642 -0.628 1.973
C 3.018 0.428 0.186
H 2.376 0.043 -1.732
C 1.632 -0.486 2.028
H -4.270 -0.403 -0.834
N 3.070 0.508 -1.176
C -3.590 0.140 -1.486
O -1.940 0.195 0.178
C -2.177 -0.181 -1.115
O -1.356 -0.692 -1.821
O 3.985 0.634 0.892
H 2.555 -0.662 2.563

CC(=O)Oc1cncc(C)c1, C8H9NO2:

Rotational constants (GHz): 2.340, 0.698, 0.576

20
C8H9NO2
N 2.126 1.008 -1.261
O -1.595 0.789 1.670
C 2.181 -2.294 0.566
C -0.088 0.508 -0.544
C 0.315 -0.688 0.022
H -0.399 -1.331 0.515
C -2.091 1.005 0.602
C 1.662 -1.030 -0.054
H -4.020 0.611 -0.185
H -4.004 1.604 1.291
C -3.509 1.412 0.346
H 3.196 -2.500 0.234
H 0.516 2.261 -1.616
H 3.568 -0.379 -0.795
C 2.514 -0.143 -0.710
H -3.534 2.296 -0.286
H 1.555 -3.146 0.305
H 2.191 -2.212 1.653
C 0.837 1.328 -1.171
O -1.419 0.900 -0.583

CC(=O)Oc1cncc(C2CC2)c1, C10H11NO2:

Rotational constants (GHz): 1.528, 0.462, 0.387

24
C10H11NO2
O 0.527 -3.322 0.059
H -1.916 -2.339 -0.994
C -1.451 -1.363 -0.998
C 0.310 2.471 -1.158
C -0.689 -0.940 0.083
H -1.227 1.205 -2.968
C 0.419 3.356 0.059
H -0.838 -3.580 2.907
H 0.851 -3.113 3.052
H 0.088 2.972 -2.090
C 1.656 2.773 -0.549
C 0.130 -3.623 2.415
H 2.147 1.965 -0.026
C 0.073 -2.924 1.092
H 0.494 0.619 0.924
C -0.278 1.118 -1.045
H 0.441 -4.649 2.264
N -1.635 -0.597 -2.070
H 0.234 4.411 -0.072
O -0.567 -1.723 1.225
H 0.069 2.943 0.993
H 2.315 3.429 -1.096
C -1.057 0.606 -2.081
C -0.094 0.304 0.072

CC(=O)Oc1cncc(CN)c1, C8H10N2O2:

Rotational constants (GHz): 1.599, 0.596, 0.465

22
C8H10N2O2
H 0.092 1.545 -3.457
C 0.075 -0.847 -2.349
C -0.113 -0.420 2.554
C -0.049 0.370 -1.681
N 1.538 2.245 -2.141
H -0.479 -3.025 0.004
C -0.362 0.335 -0.326
N -0.078 -2.041 -1.772
H 2.248 1.581 -2.426
H -0.528 2.415 -2.068
H -0.480 1.245 0.246
H -1.601 -0.100 4.023
C -0.507 -0.901 0.277
O -0.874 -1.045 1.608
C 0.211 1.678 -2.382
O 0.855 0.239 2.299
H 1.675 2.391 -1.149
H -0.925 -1.723 4.036
C -0.680 -0.671 3.915
H 0.305 -0.857 -3.408
C -0.357 -2.060 -0.470
H 0.034 -0.352 4.666

CC(=O)Oc1cncc(N)c1, C7H8N2O2:

Rotational constants (GHz): 2.390, 0.699, 0.577

19
C7H8N2O2
C -0.226 -0.558 0.181
C -0.185 0.781 0.524
O 0.891 0.283 -2.127
H 0.055 -2.580 0.835
H 0.813 2.589 3.058
H -0.125 -0.671 -4.279
H 0.403 3.103 1.532
C 0.203 1.106 1.820
H -1.685 -0.868 -3.438
N 0.225 2.428 2.257
C 0.508 0.057 2.694
C -0.018 -0.496 -2.171
C 0.096 -1.535 1.109
N 0.455 -1.228 2.356
C -0.620 -1.085 -3.409
H 0.808 0.277 3.712
H -0.505 -2.167 -3.390
H -0.436 1.546 -0.195
O -0.658 -0.982 -1.068

CC(=O)Oc1cncc(O)c1, C7H7NO3:

Rotational constants (GHz): 2.407, 0.697, 0.571

18
C7H7NO3
H -2.030 -0.863 -1.438
C -1.427 0.013 -1.243
C 0.498 1.025 -0.217
C -1.081 2.253 -1.545
O 0.748 3.396 -0.602
N -1.816 1.171 -1.780
H 1.546 -3.272 0.919
C 0.079 2.225 -0.771
C -0.286 -0.091 -0.465
O 0.065 -1.359 -0.029
C 0.372 -1.541 1.290
H -1.407 3.188 -1.979
H 0.934 -3.119 2.587
C 0.700 -2.980 1.538
H -0.146 -3.602 1.254
O 0.371 -0.662 2.103
H 1.388 0.961 0.391
H 1.492 3.257 -0.012